**Conformers (calculated, gas phase, atoms numbered as in the SMILES, hydrogens last, machine-learned potential, ±0.1 kcal/mol)**

O=C(Nc1ccsc1)[C@H]1CS[C@H]2CCCC[C@@H]21

conformer	shape	relative energy (kcal/mol)
1	O1-C2-N3-C4 -1°; C2-N3-C4-C5 -180°; O1-C2-C9-C10 -53°; S11 on C12 equatorial; C9 on C17 equatorial	0.00
2	O1-C2-N3-C4 -1°; C2-N3-C4-C5 0°; O1-C2-C9-C10 -54°; S11 on C12 equatorial; C9 on C17 equatorial	1.16
3	O1-C2-N3-C4 0°; C2-N3-C4-C5 -178°; O1-C2-C9-C10 117°; S11 on C12 equatorial; C9 on C17 equatorial	1.56

O=C(Nc1ccsc1)[C@H]1CS[C@@H]2CCCC[C@H]21

conformer	shape	relative energy (kcal/mol)
1	O1-C2-N3-C4 2°; C2-N3-C4-C5 176°; O1-C2-C9-C10 150°; S11 on C12 equatorial; C9 on C17 equatorial	0.00
2	O1-C2-N3-C4 2°; C2-N3-C4-C5 -7°; O1-C2-C9-C10 151°; S11 on C12 equatorial; C9 on C17 equatorial	1.19
3	O1-C2-N3-C4 -4°; C2-N3-C4-C5 -177°; O1-C2-C9-C10 -40°; S11 on C12 equatorial; C9 on C17 equatorial	2.41
4	O1-C2-N3-C4 -3°; C2-N3-C4-C5 -178°; O1-C2-C9-C10 -42°; S11 on C12 equatorial; C9 on C17 equatorial	2.44
5	O1-C2-N3-C4 -6°; C2-N3-C4-C5 15°; O1-C2-C9-C10 -38°; S11 on C12 equatorial; C9 on C17 equatorial	3.63

O=C(Nc1ccsc1)N[C@H]1CCOC[C@H]2SCC[C@H]21

conformer	shape	relative energy (kcal/mol)
1	O1-C2-N3-C4 2°; C2-N3-C4-C5 174°; O1-C2-N9-C10 9°; C2-N9-C10-C11 70°	0.00
2	O1-C2-N3-C4 -2°; C2-N3-C4-C5 -176°; O1-C2-N9-C10 -10°; C2-N9-C10-C11 163°	0.04
3	O1-C2-N3-C4 -172°; C2-N3-C4-C5 125°; O1-C2-N9-C10 10°; C2-N9-C10-C11 74°	0.82
4	O1-C2-N3-C4 1°; C2-N3-C4-C5 -10°; O1-C2-N9-C10 11°; C2-N9-C10-C11 71°	0.98
5	O1-C2-N3-C4 -3°; C2-N3-C4-C5 -7°; O1-C2-N9-C10 147°; C2-N9-C10-C11 178°	1.80

O=C(Nc1ccsc1)N[C@H]1CCOC[C@@H]2SCC[C@H]12

conformer	shape	relative energy (kcal/mol)
1	O1-C2-N3-C4 3°; C2-N3-C4-C5 174°; O1-C2-N9-C10 11°; C2-N9-C10-C11 73°	0.00
2	O1-C2-N3-C4 -3°; C2-N3-C4-C5 -177°; O1-C2-N9-C10 -11°; C2-N9-C10-C11 135°	0.53
3	O1-C2-N3-C4 -5°; C2-N3-C4-C5 20°; O1-C2-N9-C10 -10°; C2-N9-C10-C11 135°	1.52
4	O1-C2-N3-C4 -2°; C2-N3-C4-C5 6°; O1-C2-N9-C10 -7°; C2-N9-C10-C11 82°	1.61
5	O1-C2-N3-C4 0°; C2-N3-C4-C5 178°; O1-C2-N9-C10 -159°; C2-N9-C10-C11 63°	1.80

O=C(Nc1ccsc1)c1ccccn1

conformer	shape	relative energy (kcal/mol)
1	O1-C2-N3-C4 0°; C2-N3-C4-C5 -180°; O1-C2-C9-C10 0°	0.00
2	O1-C2-N3-C4 0°; C2-N3-C4-C5 0°; O1-C2-C9-C10 0°; hydrogen bond N3-H···N14 2.12 Å	1.08

O=C(Nc1ccsc1CCO)[C@]12C[C@H](F)[C@@]1(C(F)(F)F)CCN2

conformer	shape	relative energy (kcal/mol)
1	O1-C2-N3-C4 -10°; C2-N3-C4-C5 -7°; S7-C8-C9-C10 -112°; C8-C9-C10-O11 -78°; C9-C10-O11-H31 160°; hydrogen bond N3-H···O11 1.86 Å; hydrogen bond N23-H···O1 2.10 Å	0.00
2	O1-C2-N3-C4 -5°; C2-N3-C4-C5 35°; S7-C8-C9-C10 116°; C8-C9-C10-O11 72°; C9-C10-O11-H31 78°; hydrogen bond N3-H···O11 1.88 Å; hydrogen bond N23-H···O1 2.12 Å	0.15
3	O1-C2-N3-C4 2°; C2-N3-C4-C5 9°; S7-C8-C9-C10 -99°; C8-C9-C10-O11 63°; C9-C10-O11-H31 -56°; hydrogen bond N3-H···N23 2.12 Å	2.87
4	O1-C2-N3-C4 1°; C2-N3-C4-C5 -34°; S7-C8-C9-C10 -99°; C8-C9-C10-O11 -68°; C9-C10-O11-H31 170°; hydrogen bond N3-H···O11 2.08 Å	5.12
5	O1-C2-N3-C4 -4°; C2-N3-C4-C5 22°; S7-C8-C9-C10 101°; C8-C9-C10-O11 -178°; C9-C10-O11-H31 -62°; hydrogen bond N23-H···O1 2.02 Å	6.37